# Calculated enthalpies of isomers (gas phase, 298.15 K, from a machine-learned potential, ±0.2 kcal/mol)

## C9H11N

| isomer | relative enthalpy (kcal/mol) |
| --- | --- |
| CC/C=C/C=C/C=C\C#N | 0.0 |
| CC/C=C/C=C/C=C/C#N | 0.3 |
| CC/C=C/C=C\C=C/C#N | 1.8 |
| CC/C=C/C=C\C=C\C#N | 1.9 |

## C9H13NO2S

| isomer | relative enthalpy (kcal/mol) |
| --- | --- |
| CO/C(Cc1ccco1)=N/CSC | 0.0 |
| CO/C(Cc1ccco1)=N\CSC | 3.5 |